Electron affinities of radicals, calculated (gas phase, 298.15 K, from a machine-learned potential, ±0.03 eV):

| radical | anion | electron affinity (eV) |
| --- | --- | --- |
| [CH2]C(=O)NC(O)CC(=O)Cc1ccc(OC)cc1 | [CH2-]C(=O)NC(O)CC(=O)Cc1ccc(OC)cc1 | 2.116 |
| COc1ccc([CH]C(=O)CC(O)NC(C)=O)cc1 | COc1ccc([CH-]C(=O)CC(O)NC(C)=O)cc1 | 2.531 |
| COc1ccc(CC(=O)[CH]C(O)NC(C)=O)cc1 | COc1ccc(CC(=O)[CH-]C(O)NC(C)=O)cc1 | 2.838 |
| COc1ccc(CC(=O)CC([O])NC(C)=O)cc1 | COc1ccc(CC(=O)CC([O-])NC(C)=O)cc1 | 3.081 |
| COc1ccc(CC(=O)CC(O)[N]C(C)=O)cc1 | COc1ccc(CC(=O)CC(O)[N-]C(C)=O)cc1 | 3.207 |